Computed isomers (gas phase, 298.15 K)

C17H27NOS (±0.013 eV):

{"isomer": "CC(C)[C@H]1NC[C@@H]2CCCSC[C@H](Cc3ccco3)[C@@H]21", "relative_enthalpy_ev": 0.179}
{"isomer": "CC(C)[C@H]1NC[C@H]2CCCSC[C@@H](Cc3ccco3)[C@H]21", "relative_enthalpy_ev": 0.149}
{"isomer": "CC(C)[C@H]1NC[C@@H]2CCCSC[C@H](Cc3ccco3)[C@H]21", "relative_enthalpy_ev": 0.136}
{"isomer": "CC(C)[C@H]1NC[C@H]2CCCSC[C@H](Cc3ccco3)[C@@H]21", "relative_enthalpy_ev": 0.000}

C9H8N2O4 (±0.03 eV):

{"isomer": "O=[N+]([O-])C/C=C/c1cccc([N+](=O)[O-])c1", "relative_enthalpy_ev": 3.692}
{"isomer": "NC(=O)c1cccc(C(=O)C[N+](=O)[O-])c1", "relative_enthalpy_ev": 0.107}
{"isomer": "NC(=O)CC(=O)c1ccc([N+](=O)[O-])cc1", "relative_enthalpy_ev": 0.000}

C9H13N (±0.02 eV):

{"isomer": "C#C[C@H]1C[C@H]1/C=C/N(C)C", "relative_enthalpy_ev": 3.044}
{"isomer": "C#C/C=C\\[C@H]1C[C@H]1N(C)C", "relative_enthalpy_ev": 3.028}
{"isomer": "C#CC/C=C/[C@H]1C[C@H]1CN", "relative_enthalpy_ev": 2.781}
{"isomer": "CC(C)[C@H]1C[C@@H]1/C=C\\C#N", "relative_enthalpy_ev": 0.860}
{"isomer": "C=C[C@@H]1CC[C@H](C#N)CC1", "relative_enthalpy_ev": 0.000}

C7H10O (±0.008 eV):

{"isomer": "CC#C/C(C)=C\\OC", "relative_enthalpy_ev": 0.036}
{"isomer": "CC#C/C(C)=C/OC", "relative_enthalpy_ev": 0.000}